Computed positions (Å), relaxed molecules. Atoms in no particular order

| atom | x (Å) | y (Å) | z (Å) |
| --- | --- | --- | --- |
| C1 | 3.506 | -0.662 | -0.903 |
| C2 | -0.255 | -0.090 | -0.512 |
| C3 | 1.568 | -0.922 | -2.464 |
| C4 | -0.692 | -0.421 | -1.796 |
| H5 | 1.462 | 0.085 | 0.765 |
| C6 | 1.109 | -0.183 | -0.223 |
| H7 | 3.935 | -1.554 | -1.361 |
| C8 | -1.049 | -0.052 | 1.858 |
| H9 | -1.833 | 0.042 | 3.870 |
| C10 | -3.209 | 1.565 | 1.171 |
| H11 | -4.047 | 2.200 | 0.931 |
| C12 | -3.011 | 1.150 | 2.476 |
| C13 | -1.213 | 0.342 | 0.528 |
| H14 | -2.431 | 1.491 | -0.818 |
| H15 | -0.223 | -0.695 | 2.129 |
| N16 | 4.055 | -0.691 | 1.656 |
| C17 | -2.302 | 1.155 | 0.202 |
| C18 | 0.216 | -0.833 | -2.764 |
| H19 | 4.013 | 0.197 | -1.345 |
| C20 | 2.020 | -0.595 | -1.186 |
| C21 | 3.824 | -0.684 | 0.524 |
| H22 | -1.747 | -0.382 | -2.029 |
| H23 | 2.271 | -1.250 | -3.218 |
| F24 | -3.883 | 1.541 | 3.419 |
| H25 | -0.135 | -1.099 | -3.751 |
| C26 | -1.946 | 0.348 | 2.840 |

SMILES: N#CCc1cccc(-c2ccc(F)cc2)c1

---

| atom | x (Å) | y (Å) | z (Å) |
| --- | --- | --- | --- |
| H1 | 2.077 | 2.986 | -0.878 |
| H2 | 0.207 | 2.408 | -2.448 |
| C3 | 1.079 | 1.521 | 0.403 |
| N4 | 0.921 | -2.279 | -0.662 |
| S5 | -0.229 | -1.790 | 1.686 |
| C6 | 1.108 | 2.838 | -0.404 |
| H7 | 2.007 | 1.159 | 0.840 |
| C8 | 0.100 | 2.201 | -1.386 |
| H9 | 1.233 | -2.991 | 0.012 |
| C10 | -1.920 | -2.361 | 1.431 |
| H11 | -2.530 | -1.551 | 1.036 |
| H12 | -0.873 | -0.565 | -1.710 |
| C13 | 0.550 | 0.818 | -0.869 |
| H14 | 0.308 | 1.551 | 1.175 |
| H15 | -2.292 | -2.666 | 2.405 |
| H16 | -0.927 | 2.411 | -1.082 |
| H17 | -1.896 | -3.208 | 0.748 |
| H18 | 1.386 | 0.446 | -1.463 |
| H19 | -1.324 | 0.091 | -0.130 |
| C20 | 0.114 | -1.497 | -0.090 |
| C21 | -0.488 | -0.282 | -0.729 |
| O22 | 0.577 | -2.993 | 2.012 |
| H23 | 0.814 | 3.752 | 0.105 |

SMILES: C[S@@](=O)C(=N)CC1CCC1

---

| atom | x (Å) | y (Å) | z (Å) |
| --- | --- | --- | --- |
| F1 | 1.679 | 1.765 | 0.215 |
| H2 | 1.019 | -2.665 | 0.128 |
| F3 | 0.925 | 1.291 | -1.729 |
| N4 | 0.121 | -0.829 | -0.033 |
| C5 | 0.048 | -2.207 | 0.302 |
| S6 | -1.879 | -0.200 | 1.623 |
| F7 | 0.429 | 3.186 | -0.813 |
| F8 | -0.864 | -2.863 | -0.501 |
| N9 | -0.572 | 1.375 | -0.019 |
| H10 | -0.273 | -2.309 | 1.333 |
| H11 | -1.158 | 2.056 | 0.436 |
| C12 | -0.726 | 0.093 | 0.489 |
| H13 | 0.644 | -0.588 | -0.859 |
| C14 | 0.608 | 1.896 | -0.574 |

SMILES: FCNC(=S)NC(F)(F)F

---

| atom | x (Å) | y (Å) | z (Å) |
| --- | --- | --- | --- |
| H1 | -1.242 | -0.205 | -0.435 |
| H2 | -0.481 | 0.494 | 2.474 |
| O3 | -0.218 | 1.505 | 0.110 |
| C4 | -0.404 | -0.542 | 2.154 |
| C5 | 0.011 | 0.743 | -2.642 |
| C6 | -0.216 | 0.141 | -0.268 |
| C7 | 0.403 | -0.646 | 0.870 |
| H8 | 1.416 | -0.270 | 1.028 |
| H9 | -0.688 | 2.012 | -0.558 |
| H10 | -1.414 | -0.927 | 2.009 |
| H11 | 0.488 | -1.689 | 0.560 |
| H12 | 0.061 | -1.116 | 2.952 |
| C13 | 0.582 | -0.057 | -1.560 |
| H14 | 0.578 | -1.107 | -1.855 |
| H15 | 1.615 | 0.253 | -1.400 |
| N16 | -0.491 | 1.411 | -3.440 |

SMILES: CC[C@@H](O)CC#N